Computed conformers of CC(=O)O[C@H]1C[C@@H](CO)OC1=O (isolated molecules, atoms numbered as in the SMILES, hydrogens last, from a machine-learned potential, ±0.1 kcal/mol)

conformer: shape | relative energy (kcal/mol)
1: C1-C2-O4-C5 -177°; C2-O4-C5-C6 -70°; C6-C7-C8-O9 45°; C7-C8-O9-H22 45°; hydrogen bond O9-H···O3 2.20 Å | 0.00
2: C1-C2-O4-C5 179°; C2-O4-C5-C6 83°; C6-C7-C8-O9 56°; C7-C8-O9-H22 65° | 0.17
3: C1-C2-O4-C5 178°; C2-O4-C5-C6 83°; C6-C7-C8-O9 180°; C7-C8-O9-H22 -60° | 0.75
4: C1-C2-O4-C5 -175°; C2-O4-C5-C6 -68°; C6-C7-C8-O9 180°; C7-C8-O9-H22 -62° | 0.78
5: C1-C2-O4-C5 173°; C2-O4-C5-C6 151°; C6-C7-C8-O9 180°; C7-C8-O9-H22 -59° | 0.88